**Computed conformers of CC(=O)C(=S)CC(N)=O (isolated molecules, atoms numbered as in the SMILES, hydrogens last, ±0.004 eV)**

conformer: shape | relative energy (eV)
- 1: C1-C2-C4-S5 10°; C2-C4-C6-C7 -88°; C4-C6-C7-N8 78°; C6-C7-N8-H15 -177°; hydrogen bond N8-H···O3 2.10 Å | 0.000
- 2: C1-C2-C4-S5 43°; C2-C4-C6-C7 62°; C4-C6-C7-N8 178°; C6-C7-N8-H15 8° | 0.003